# Calculated conformers (isolated molecules, atoms numbered as in the SMILES, hydrogens last, ±0.1 kcal/mol)

## C=C[C@@H]1CC[C@@H](SC)[C@H](CO)C1

conformer  shape                                                                                                                                        energy above the lowest (kcal/mol)
1          C1-C2-C3-C4 -119°; C5-C6-S7-C8 71°; C6-C9-C10-O11 -50°; C9-C10-O11-H28 82°; C2 on C3 equatorial; S7 on C6 equatorial; C10 on C9 equatorial   0.00
2          C1-C2-C3-C4 -119°; C5-C6-S7-C8 -76°; C6-C9-C10-O11 82°; C9-C10-O11-H28 -65°; C2 on C3 equatorial; S7 on C6 equatorial; C10 on C9 equatorial  0.08
3          C1-C2-C3-C4 123°; C5-C6-S7-C8 -65°; C6-C9-C10-O11 -48°; C9-C10-O11-H28 80°; C2 on C3 equatorial; S7 on C6 equatorial; C10 on C9 equatorial   0.13
4          C1-C2-C3-C4 2°; C5-C6-S7-C8 68°; C6-C9-C10-O11 -60°; C9-C10-O11-H28 167°; C2 on C3 equatorial; S7 on C6 equatorial; C10 on C9 equatorial     1.40

## C=C[C@@H]1CC[C@H](SC)[C@@H](CO)C1

conformer  shape                                                                                                                              energy above the lowest (kcal/mol)
1          C1-C2-C3-C4 -119°; C5-C6-S7-C8 73°; C6-C9-C10-O11 -60°; C9-C10-O11-H28 -62°; C2 on C3 equatorial; S7 on C6 axial; C10 on C9 axial  0.00
2          C1-C2-C3-C4 1°; C5-C6-S7-C8 159°; C6-C9-C10-O11 -62°; C9-C10-O11-H28 180°; C2 on C3 equatorial; S7 on C6 axial; C10 on C9 axial    0.63
3          C1-C2-C3-C4 3°; C5-C6-S7-C8 160°; C6-C9-C10-O11 -177°; C9-C10-O11-H28 61°; C2 on C3 equatorial; S7 on C6 axial; C10 on C9 axial    1.20
4          C1-C2-C3-C4 122°; C5-C6-S7-C8 160°; C6-C9-C10-O11 64°; C9-C10-O11-H28 179°; C2 on C3 equatorial; S7 on C6 axial; C10 on C9 axial   2.22
5          C1-C2-C3-C4 -115°; C5-C6-S7-C8 74°; C6-C9-C10-O11 65°; C9-C10-O11-H28 -174°                                                        3.39

## C=C[C@@H]1CC[C@H](SC)[C@H](CO)C1

conformer  shape                                                                                                                                  energy above the lowest (kcal/mol)
1          C1-C2-C3-C4 -120°; C5-C6-S7-C8 69°; C6-C9-C10-O11 46°; C9-C10-O11-H28 -78°; C2 on C3 equatorial; S7 on C6 axial; C10 on C9 equatorial  0.00
2          C1-C2-C3-C4 121°; C5-C6-S7-C8 69°; C6-C9-C10-O11 45°; C9-C10-O11-H28 -78°; C2 on C3 equatorial; S7 on C6 axial; C10 on C9 equatorial   0.46
3          C1-C2-C3-C4 -117°; C5-C6-S7-C8 81°; C6-C9-C10-O11 -80°; C9-C10-O11-H28 64°; C2 on C3 equatorial; S7 on C6 axial; C10 on C9 equatorial  0.73
4          C1-C2-C3-C4 -119°; C5-C6-S7-C8 137°; C6-C9-C10-O11 56°; C9-C10-O11-H28 68°; C2 on C3 equatorial; S7 on C6 axial; C10 on C9 equatorial  0.79
5          C1-C2-C3-C4 122°; C5-C6-S7-C8 82°; C6-C9-C10-O11 -80°; C9-C10-O11-H28 62°; C2 on C3 equatorial; S7 on C6 axial; C10 on C9 equatorial   1.11

## COc1ccc(CC(=O)N(C)C)cc1

conformer  shape                                                                      energy above the lowest (kcal/mol)
1          C1-O2-C3-C4 -1°; C5-C6-C7-C8 -47°; C6-C7-C8-O9 102°; C7-C8-N10-C11 11°     0.00
2          C1-O2-C3-C4 -180°; C5-C6-C7-C8 -44°; C6-C7-C8-O9 104°; C7-C8-N10-C11 9°    0.07
3          C1-O2-C3-C4 180°; C5-C6-C7-C8 46°; C6-C7-C8-O9 -102°; C7-C8-N10-C11 -8°    0.08
4          C1-O2-C3-C4 -179°; C5-C6-C7-C8 137°; C6-C7-C8-O9 99°; C7-C8-N10-C11 -177°  0.14
5          C1-O2-C3-C4 -1°; C5-C6-C7-C8 -138°; C6-C7-C8-O9 -101°; C7-C8-N10-C11 178°  0.19

## NN[C@@H]1CC[C@@H]([N+](=O)[O-])C[C@@H]1NO

conformer  shape                                                                                                                                                                                            energy above the lowest (kcal/mol)
1          H14-N1-N2-C3 85°; N1-N2-C3-C4 -165°; C5-C6-N7-O8 53°; C10-C11-N12-O13 76°; C11-N12-O13-H27 -128°; N2 on C3 equatorial; N7 on C6 equatorial; N12 on C11 axial                                     0.00
2          H14-N1-N2-C3 -148°; N1-N2-C3-C4 -56°; C5-C6-N7-O8 65°; C10-C11-N12-O13 60°; C11-N12-O13-H27 120°; N2 on C3 equatorial; N7 on C6 equatorial; N12 on C11 axial                                     3.67
3          H14-N1-N2-C3 35°; N1-N2-C3-C4 -57°; C5-C6-N7-O8 62°; C10-C11-N12-O13 60°; C11-N12-O13-H27 122°; N2 on C3 equatorial; N7 on C6 equatorial; N12 on C11 axial                                       4.47
4          H14-N1-N2-C3 96°; N1-N2-C3-C4 -55°; C5-C6-N7-O8 -113°; C10-C11-N12-O13 176°; C11-N12-O13-H27 -120°; N2 on C3 equatorial; N7 on C6 equatorial; N12 on C11 axial; hydrogen bond N2-H···O13 2.12 Å  4.93
5          H14-N1-N2-C3 -85°; N1-N2-C3-C4 -76°; C5-C6-N7-O8 66°; C10-C11-N12-O13 63°; C11-N12-O13-H27 56°; N2 on C3 equatorial; N7 on C6 equatorial; N12 on C11 axial                                       5.97

## NN[C@@H]1CC[C@H]([N+](=O)[O-])C[C@@H]1NO

conformer  shape                                                                                                                                                                                        energy above the lowest (kcal/mol)
1          H14-N1-N2-C3 -88°; N1-N2-C3-C4 -163°; C5-C6-N7-O8 -170°; C10-C11-N12-O13 74°; C11-N12-O13-H27 -112°; N2 on C3 equatorial; N7 on C6 axial; N12 on C11 axial; hydrogen bond O13-H···O8 2.18 Å  0.00
2          H14-N1-N2-C3 -83°; N1-N2-C3-C4 -167°; C5-C6-N7-O8 -168°; C10-C11-N12-O13 158°; C11-N12-O13-H27 85°; N2 on C3 equatorial; N7 on C6 axial; N12 on C11 axial                                    2.20
3          H14-N1-N2-C3 33°; N1-N2-C3-C4 -71°; C5-C6-N7-O8 123°; C10-C11-N12-O13 51°; C11-N12-O13-H27 126°; N2 on C3 axial; N7 on C6 equatorial; N12 on C11 equatorial                                  4.14
4          H14-N1-N2-C3 93°; N1-N2-C3-C4 -56°; C5-C6-N7-O8 156°; C10-C11-N12-O13 57°; C11-N12-O13-H27 125°; N2 on C3 equatorial; N7 on C6 axial; N12 on C11 axial; hydrogen bond N12-H···O9 2.19 Å      5.30
5          H14-N1-N2-C3 -86°; N1-N2-C3-C4 62°; C5-C6-N7-O8 156°; C10-C11-N12-O13 54°; C11-N12-O13-H27 127°; N2 on C3 equatorial; N7 on C6 axial; N12 on C11 axial; hydrogen bond N12-H···O9 2.17 Å      6.64